Calculated conformers (gas phase, atoms numbered as in the SMILES, hydrogens last, ±0.004 eV)

**CC(C)Oc1c(B(O)O)cnnc1O**

| conformer | shape | ΔE (eV) |
| --- | --- | --- |
| 1 | C1-C2-O4-C5 53°; C2-O4-C5-C6 -139°; C5-C6-B7-O8 -3°; C6-B7-O8-H22 -1°; C6-B7-O9-H23 180° | 0.000 |
| 2 | C1-C2-O4-C5 171°; C2-O4-C5-C6 -82°; C5-C6-B7-O8 161°; C6-B7-O8-H22 -3°; C6-B7-O9-H23 2° | 0.241 |
| 3 | C1-C2-O4-C5 -55°; C2-O4-C5-C6 128°; C5-C6-B7-O8 -25°; C6-B7-O8-H22 -179°; C6-B7-O9-H23 177° | 0.343 |
| 4 | C1-C2-O4-C5 161°; C2-O4-C5-C6 -69°; C5-C6-B7-O8 176°; C6-B7-O8-H22 178°; C6-B7-O9-H23 -177° | 0.433 |

**O/N=C/[C@H]1Cc2ncnc(Cc3cc(NO)ncn3)c2N1**

| conformer | shape | ΔE (eV) |
| --- | --- | --- |
| 1 | H22-O1-N2-C3 177°; N2-C3-C4-C5 -121°; N9-C10-C11-C12 112°; C10-C11-C12-C13 -67°; C13-C14-N15-O16 27°; hydrogen bond O1-H···N17 2.19 Å | 0.000 |
| 2 | H22-O1-N2-C3 179°; N2-C3-C4-C5 128°; N9-C10-C11-C12 104°; C10-C11-C12-C13 -101°; C13-C14-N15-O16 26°; hydrogen bond N21-H···N19 2.15 Å | 0.054 |
| 3 | H22-O1-N2-C3 -180°; N2-C3-C4-C5 121°; N9-C10-C11-C12 -103°; C10-C11-C12-C13 103°; C13-C14-N15-O16 -168°; hydrogen bond O16-H···N17 1.93 Å; hydrogen bond N21-H···N19 2.19 Å | 0.103 |
| 4 | H22-O1-N2-C3 179°; N2-C3-C4-C5 130°; N9-C10-C11-C12 103°; C10-C11-C12-C13 -103°; C13-C14-N15-O16 168°; hydrogen bond O16-H···N17 1.93 Å; hydrogen bond N21-H···N19 2.16 Å | 0.107 |
| 5 | H22-O1-N2-C3 179°; N2-C3-C4-C5 14°; N9-C10-C11-C12 -104°; C10-C11-C12-C13 100°; C13-C14-N15-O16 -27°; hydrogen bond N21-H···N19 2.17 Å | 0.120 |